Calculated conformers of CC(=O)C1=C[C@H](B(O)O)C1 (isolated molecules, atoms numbered as in the SMILES, hydrogens last, from a machine-learned potential, ±0.1 kcal/mol)

conformer	shape	relative energy (kcal/mol)
1	C1-C2-C4-C5 -1°; C5-C6-B7-O8 147°; C6-B7-O8-H16 178°; C6-B7-O9-H17 2°	0.00
2	C1-C2-C4-C5 2°; C5-C6-B7-O8 -125°; C6-B7-O8-H16 1°; C6-B7-O9-H17 179°	0.61
3	C1-C2-C4-C5 -1°; C5-C6-B7-O8 177°; C6-B7-O8-H16 -2°; C6-B7-O9-H17 -177°	0.80